**Calculated geometry (gas phase, Å, at the energy minimum)**

38
C15H20N2O
H 1.63 2.44 2.73
H -2.33 2.18 -1.02
H -0.75 1.89 3.46
H 0.42 3.50 2.04
N 0.24 1.99 -0.39
C -0.84 1.11 0.07
H 0.28 -3.03 0.13
H 3.14 -4.90 -2.47
C 2.15 -1.67 -2.35
O -0.70 -1.18 0.85
C 1.69 -4.09 -1.11
C 1.28 2.11 0.64
C 2.84 -2.80 -2.76
C -1.40 1.55 1.43
H -3.26 -0.54 -0.05
H -0.16 2.91 -0.58
C -2.71 0.78 1.59
C 2.61 -4.02 -2.14
H 2.01 2.85 0.29
C 0.99 -2.97 -0.68
H 3.55 -2.72 -3.57
H 0.03 0.53 2.66
H 0.82 0.29 -1.44
H -2.54 -0.17 2.10
C -3.18 0.53 0.13
H 2.33 -0.71 -2.83
H -1.68 2.60 1.26
H -4.16 0.96 -0.07
H 1.51 -5.04 -0.62
H 1.80 1.15 0.68
C -0.34 1.55 2.51
H -3.44 1.35 2.16
C 0.79 2.47 2.04
C -0.31 -0.33 0.07
C -2.10 1.13 -0.79
C 1.22 -1.74 -1.30
N 0.57 -0.56 -0.95
H -1.99 0.60 -1.73

Structure: O=C(Nc1ccccc1)[C@@]12CCC[C@H]1CCCN2

28
C12H13NOS
H -3.38 1.31 2.86
C 1.00 -0.60 -1.72
S -2.18 1.67 0.28
C 2.80 -1.56 -3.63
H 0.39 0.79 -3.23
C 2.75 -2.12 -2.36
C -1.96 -0.24 2.36
C -0.23 -0.47 0.44
C 1.94 -0.51 -3.94
C 1.05 -0.03 -2.99
H 3.41 -2.94 -2.11
O 0.27 -1.43 1.01
H 1.81 -2.10 -0.41
C -1.24 0.39 1.18
N 0.07 -0.06 -0.81
C -1.35 2.03 2.97
H -2.52 0.69 4.26
H -0.49 0.72 -1.15
H -0.50 1.87 3.63
H 0.05 2.21 1.21
H -2.77 -0.89 2.05
C -2.42 0.95 3.21
H 3.49 -1.93 -4.36
C -0.88 1.79 1.55
C 1.86 -1.66 -1.39
H 1.97 -0.05 -4.92
H -1.22 -0.85 2.89
H -1.72 3.04 3.13

Structure: O=C(Nc1ccccc1)[C@@]12CCC[C@@H]1S2

28
C11H13N3O
H -0.94 0.08 -0.81
H -1.16 -1.08 3.15
C -1.14 1.76 1.51
N -1.38 2.20 2.85
C -0.76 -0.08 3.01
H 2.54 -1.17 -0.68
O 1.42 -0.58 1.13
H -1.35 1.18 4.70
H 0.38 -0.81 -5.12
H -2.11 2.88 2.92
H 0.26 -0.05 3.38
H -0.73 2.48 0.83
H 2.71 -1.66 -4.94
H 3.77 -1.83 -2.72
C 0.35 -0.22 0.67
N -2.00 0.72 0.90
C 2.08 -1.10 -1.65
C 0.77 -0.62 -1.75
C -1.62 1.00 3.67
N 0.01 -0.23 -0.65
C -0.73 0.34 1.55
C 2.76 -1.47 -2.80
H -2.68 0.70 3.66
H -2.79 0.49 1.49
C 0.86 -0.89 -4.15
C 2.16 -1.37 -4.06
H -0.85 -0.15 -3.08
C 0.17 -0.52 -3.01

Structure: O=C(Nc1ccccc1)[C@@]12CCN[C@@H]1N2

41
C16H18N4O3
H 1.46 2.02 1.48
H 3.66 3.14 1.53
C 2.22 0.21 0.61
C -1.94 -0.78 -0.64
H -3.24 -2.40 -2.18
H 5.67 1.97 0.67
C -2.18 -2.25 -2.43
C 4.70 1.48 0.65
H -0.33 -3.26 -2.13
N -1.53 1.16 0.76
H -2.15 1.32 -1.22
N 0.93 -0.36 0.64
O -1.95 -4.56 -2.14
C 0.48 -1.47 -0.01
H -2.97 -1.08 -0.37
O 1.20 -2.22 -0.65
O -1.77 -0.96 -2.03
C 4.58 0.19 0.15
H -1.34 -5.27 -1.93
C 2.34 1.50 1.12
H -2.07 -2.30 -3.51
N -1.44 4.48 1.95
H -2.38 -3.38 0.10
C -1.51 2.55 0.95
C -1.37 -3.15 -0.25
H 5.45 -0.33 -0.23
H -1.47 3.59 -1.05
H -1.42 5.22 2.63
H 0.21 0.20 1.07
C 3.58 2.13 1.14
C -1.36 -3.33 -1.76
C -1.47 3.15 2.19
C -1.85 0.69 -0.38
H 3.25 -1.45 -0.28
C -1.48 3.62 0.02
H -1.25 -1.57 1.22
H -0.68 -3.86 0.21
N -1.44 4.79 0.65
C -1.02 -1.72 0.17
H -1.47 2.73 3.18
C 3.34 -0.45 0.12

Structure: O=C(Nc1ccccc1)[C@@H]1C[C@@H](O)CO[C@@H]1/C=N/c1cn[nH]c1